Bonds broken and formed, computed (gas phase, 298.15 K, bond dissociation enthalpies in kcal/mol, ±0.5 kcal/mol)

CN(C)CNC(=O)C(N)N + methane, C -> CCNC(=O)C(N)N + dimethylamine, CNC; broken C-N in CN(C)CNC(=O)C(N)N 75.4, C-H in methane, C 104.7; formed C-C in CCNC(=O)C(N)N 83.2, N-H in dimethylamine, CNC 93.8; ΔH 180.1 - 177.0 = 3.1 kcal/mol

CC(C)c1cc(C=O)on1 + water, O -> 2-propanol, CC(C)O + O=Cc1ccno1; broken C-C in CC(C)c1cc(C=O)on1 108.9, O-H in water, O 118.6; formed C-O in 2-propanol, CC(C)O 95.4, C-H in O=Cc1ccno1 117.8; ΔH 227.5 - 213.2 = 14.3 kcal/mol

CC(CCC(N)=O)C1CC1 + hydrogen bromide, Br -> NC(=O)CCC(Br)C1CC1 + methane, C; broken C-C in CC(CCC(N)=O)C1CC1 87.3, Br-H in hydrogen bromide, Br 87.2; formed C-Br in NC(=O)CCC(Br)C1CC1 71.9, C-H in methane, C 104.7; ΔH 174.5 - 176.6 = -2.1 kcal/mol

COC(=O)c1cccc(OCC(N)=O)c1 + hydrogen bromide, Br -> COC(=O)c1cccc(OCBr)c1 + formamide, NC=O; broken C-C in COC(=O)c1cccc(OCC(N)=O)c1 85.3, Br-H in hydrogen bromide, Br 87.2; formed C-Br in COC(=O)c1cccc(OCBr)c1 68.4, C-H in formamide, NC=O 93.8; ΔH 172.5 - 162.2 = 10.3 kcal/mol